# Electron affinities of radicals (calculated, gas phase, 298.15 K, machine-learned potential, ±0.02 eV)

radical	anion	electron affinity (eV)
CN(C)[CH]C(=O)N(C)CCc1ccccc1	CN(C)[CH-]C(=O)N(C)CCc1ccccc1	1.101
CN(C)[CH]C(=O)N(C)CN(C)C	CN(C)[CH-]C(=O)N(C)CN(C)C	1.135
CN(C)[CH]C(=O)N(C)CS	CN(C)[CH-]C(=O)N(C)CS	1.332
CN(C)CC(=O)N(C)C[S]	CN(C)CC(=O)N(C)C[S-]	2.431